Calculated conformers (isolated molecules, atoms numbered as in the SMILES, hydrogens last, ±0.4 kJ/mol):

**C[C@@H](CC(=O)O)C1CCCC1**

conformer: shape | ΔE (kJ/mol)
1: C1-C2-C3-C4 -66°; C2-C3-C4-O5 -21°; C3-C4-O6-H18 178°; C1-C2-C7-C8 58° | 0.00
2: C1-C2-C3-C4 -56°; C2-C3-C4-O5 118°; C3-C4-O6-H18 180°; C1-C2-C7-C8 58° | 1.36
3: C1-C2-C3-C4 -157°; C2-C3-C4-O5 36°; C3-C4-O6-H18 -177°; C1-C2-C7-C8 61° | 2.03
4: C1-C2-C3-C4 64°; C2-C3-C4-O5 83°; C3-C4-O6-H18 178°; C1-C2-C7-C8 178° | 3.58
5: C1-C2-C3-C4 -74°; C2-C3-C4-O5 -13°; C3-C4-O6-H18 178°; C1-C2-C7-C8 169° | 4.43

**C[C@@H](CC(=O)O)[C@@H]1CCCN[C@H]1N**

1: C1-C2-C3-C4 -160°; C2-C3-C4-O5 38°; C3-C4-O6-H20 -177°; C1-C2-C7-C8 -66°; N11-C12-N13-H30 -163°; C2 on C7 equatorial; N13 on C12 equatorial; hydrogen bond N13-H···O5 2.21 Å | 0.00
2: C1-C2-C3-C4 174°; C2-C3-C4-O5 92°; C3-C4-O6-H20 8°; C1-C2-C7-C8 71°; N11-C12-N13-H30 -151°; C2 on C7 equatorial; N13 on C12 equatorial; hydrogen bond O6-H···N13 1.83 Å | 0.17
3: C1-C2-C3-C4 -60°; C2-C3-C4-O5 116°; C3-C4-O6-H20 180°; C1-C2-C7-C8 81°; N11-C12-N13-H30 51°; C2 on C7 equatorial; N13 on C12 equatorial | 4.76
4: C1-C2-C3-C4 14°; C2-C3-C4-O5 -106°; C3-C4-O6-H20 -3°; C1-C2-C7-C8 74°; N11-C12-N13-H30 52°; C2 on C7 equatorial; N13 on C12 equatorial; hydrogen bond O6-H···N13 1.76 Å | 5.59
5: C1-C2-C3-C4 64°; C2-C3-C4-O5 -67°; C3-C4-O6-H20 179°; C1-C2-C7-C8 -52°; N11-C12-N13-H30 -46°; C2 on C7 equatorial; N13 on C12 equatorial | 8.00

**C[C@@H](CC(=O)O)[C@H]1CCCN[C@@H]1N**

1: C1-C2-C3-C4 -72°; C2-C3-C4-O5 -14°; C3-C4-O6-H20 178°; C1-C2-C7-C8 -67°; N11-C12-N13-H30 -72°; C2 on C7 equatorial; N13 on C12 equatorial | 0.00
2: C1-C2-C3-C4 -69°; C2-C3-C4-O5 -16°; C3-C4-O6-H20 178°; C1-C2-C7-C8 151°; N11-C12-N13-H30 -73°; C2 on C7 equatorial; N13 on C12 equatorial | 0.62
3: C1-C2-C3-C4 -101°; C2-C3-C4-O5 108°; C3-C4-O6-H20 -1°; C1-C2-C7-C8 31°; N11-C12-N13-H30 -64°; C2 on C7 equatorial; N13 on C12 equatorial; hydrogen bond O6-H···N13 1.84 Å | 1.72
4: C1-C2-C3-C4 -63°; C2-C3-C4-O5 116°; C3-C4-O6-H20 180°; C1-C2-C7-C8 150°; N11-C12-N13-H30 -54°; C2 on C7 equatorial; N13 on C12 equatorial | 2.28
5: C1-C2-C3-C4 -164°; C2-C3-C4-O5 56°; C3-C4-O6-H20 -178°; C1-C2-C7-C8 148°; N11-C12-N13-H30 -70°; C2 on C7 equatorial; N13 on C12 equatorial | 4.54

**C[C@@H](CC(=O)O)[C@H]1CCCN[C@H]1N**

1: C1-C2-C3-C4 -146°; C2-C3-C4-O5 21°; C3-C4-O6-H20 -177°; C1-C2-C7-C8 57°; N11-C12-N13-H30 -167°; C2 on C7 axial; N13 on C12 equatorial; hydrogen bond N11-H···O5 2.24 Å | 0.00
2: C1-C2-C3-C4 -67°; C2-C3-C4-O5 -34°; C3-C4-O6-H20 177°; C1-C2-C7-C8 58°; N11-C12-N13-H30 -54°; C2 on C7 equatorial; N13 on C12 axial | 0.16
3: C1-C2-C3-C4 -165°; C2-C3-C4-O5 8°; C3-C4-O6-H20 -178°; C1-C2-C7-C8 -39°; N11-C12-N13-H30 65°; C2 on C7 equatorial; N13 on C12 axial | 1.89
4: C1-C2-C3-C4 -79°; C2-C3-C4-O5 103°; C3-C4-O6-H20 178°; C1-C2-C7-C8 29°; N11-C12-N13-H30 48°; C2 on C7 axial; N13 on C12 equatorial | 2.90
5: C1-C2-C3-C4 -162°; C2-C3-C4-O5 15°; C3-C4-O6-H20 -178°; C1-C2-C7-C8 -47°; N11-C12-N13-H30 176°; C2 on C7 axial; N13 on C12 equatorial | 4.69

**C[C@@H](CC(=O)O)N1CCC[C@H]2CCCS[C@H]2N1**

1: C1-C2-C3-C4 57°; C2-C3-C4-O5 -140°; C3-C4-O6-H24 -5°; C1-C2-N7-C8 41°; C10 on C11 equatorial; N17 on C16 axial | 0.00
2: C1-C2-C3-C4 -72°; C2-C3-C4-O5 -18°; C3-C4-O6-H24 177°; C1-C2-N7-C8 46°; C10 on C11 equatorial; N17 on C16 axial | 6.48
3: C1-C2-C3-C4 -172°; C2-C3-C4-O5 147°; C3-C4-O6-H24 3°; C1-C2-N7-C8 -52°; C10 on C11 equatorial; N17 on C16 axial | 7.51
4: C1-C2-C3-C4 60°; C2-C3-C4-O5 95°; C3-C4-O6-H24 180°; C1-C2-N7-C8 44°; C10 on C11 equatorial; N17 on C16 axial | 11.44
5: C1-C2-C3-C4 -73°; C2-C3-C4-O5 -10°; C3-C4-O6-H24 178°; C1-C2-N7-C8 -55°; C10 on C11 equatorial; N17 on C16 axial | 14.74

**C[C@@H](CC(=O)O)c1c(Cl)cccc1C#N**

1: C1-C2-C3-C4 -174°; C2-C3-C4-O5 3°; C3-C4-O6-H22 -179°; C1-C2-C7-C8 110° | 0.00
2: C1-C2-C3-C4 -72°; C2-C3-C4-O5 -7°; C3-C4-O6-H22 179°; C1-C2-C7-C8 113° | 1.31
3: C1-C2-C3-C4 -173°; C2-C3-C4-O5 3°; C3-C4-O6-H22 -179°; C1-C2-C7-C8 -67° | 2.64
4: C1-C2-C3-C4 -73°; C2-C3-C4-O5 -6°; C3-C4-O6-H22 179°; C1-C2-C7-C8 -67° | 5.24
5: C1-C2-C3-C4 176°; C2-C3-C4-O5 -124°; C3-C4-O6-H22 -179°; C1-C2-C7-C8 -68° | 5.78